Isomers, calculated (gas phase, 298.15 K, from a machine-learned potential, ±0.01 eV):

C14H17NO3:

isomer: ΔH relative to the lowest isomer listed (eV)
O=C(O)C[C@@H]1CCC[C@@H]1NC(=O)c1ccccc1: 0.044
O=C(O)C[C@@H]1CCC[C@H]1NC(=O)c1ccccc1: 0.000

C3H4ClF2N:

FC(F)C/N=C/Cl: 0.095
FC(F)C/N=C\Cl: 0.000